Tautomeric equilibria, computed (isolated molecules, 298.15 K, ±0.3 to 0.7 kcal/mol)

tautomer A: tautomer B | ΔH (A to B) (kcal/mol) | ΔG (A to B) (kcal/mol) | B at equilibrium (%)
CCNC(=O)CS: CCNC(O)=CS | 18.8 | 19.3 | <1
CCNC(=O)CS: CCN=C(O)CS | 14.7 | 15.1 | <1
CCNC(=O)CS: CCNC(O)C=S | 29.7 | 30.1 | <1
C[Si](C)(C)C(O)C[N+](=O)[O-]: C[Si](C)(C)C(O)C=[N+]([O-])O | 12.2 | 12.4 | <1
CC(=O)NC1CCC(=O)C(C)C1: CC(O)=NC1CCC(O)=C(C)C1 | 21.7 | 21.7 | <1
CC(=O)NC1CCC(=O)C(C)C1: C=C(O)NC1CC=C(O)C(C)C1 | 35.2 | 36.2 | <1
CC(=O)NC1CCC(=O)C(C)C1: CC(=O)NC1CCC(O)=C(C)C1 | 8.8 | 8.5 | <1
CC(=O)NC1CCC(=O)C(C)C1: C=C(O)NC1CCC(=O)C(C)C1 | 24.9 | 25.8 | <1
O=C(O)CC1CCC(Oc2ccccc2)C1=O: O=C(O)CC1=C(O)C(Oc2ccccc2)CC1 | 7.5 | 6.7 | <1
O=C(O)CC1CCC(Oc2ccccc2)C1=O: OC(O)=CC1CCC(Oc2ccccc2)=C1O | 32.6 | 32.3 | <1
O=C(O)CC1CCC(Oc2ccccc2)C1=O: O=C1C(C=C(O)O)CCC1Oc1ccccc1 | 22.7 | 22.9 | <1
O=C(O)CC1CCC(Oc2ccccc2)C1=O: OC(O)=CC1=C(O)C(Oc2ccccc2)CC1 | 24.8 | 24.6 | <1
O=[N+]([O-])C=CCOC(F)(F)F: [O-][N+](O)=C=CCOC(F)(F)F | 39.2 | 38.3 | <1
NCc1cccnc1N: N=c1[nH]cccc1CN | 16.1 | 15.8 | <1
CC(C)(C)C(N)C(=O)OCC(N)=O: CC(C)(C)C(=N)C(O)OCC(=N)O | 32.2 | 32.6 | <1
CC(C)(C)C(N)C(=O)OCC(N)=O: CC(C)(C)C(N)=C(O)OCC(=N)O | 36.6 | 36.6 | <1
CC(C)(C)C(N)C(=O)OCC(N)=O: CC(C)(C)C(N)C(=O)OCC(=N)O | 11.7 | 11.5 | <1
CC(C)(C)C(N)C(=O)OCC(N)=O: CC(C)(C)C(=N)C(O)OCC(N)=O | 18.7 | 19.1 | <1
O=C(NCF)c1cccc([N+](=O)[O-])c1: O=[N+]([O-])c1cccc(C(O)=NCF)c1 | 10.5 | 10.8 | <1
NC(C(=O)OCCO)[N+](=O)[O-]: NC(C(=O)OCCO)=[N+]([O-])O | 7.3 | 7.9 | <1
NC(C(=O)OCCO)[N+](=O)[O-]: NC(=C(O)OCCO)[N+](=O)[O-] | 14.6 | 14.7 | <1
NC(C(=O)OCCO)[N+](=O)[O-]: N=C(C(O)OCCO)[N+](=O)[O-] | 23.6 | 23.7 | <1
O=C(COc1ccccc1)SCC1CO1: OC(=COc1ccccc1)SCC1CO1 | 15.6 | 15.1 | <1
CC(=O)NNC1CC(Oc2ncc(Cl)cn2)C1: C=C(O)NNC1CC(Oc2ncc(Cl)cn2)C1 | 25.2 | 25.8 | <1
CC(=O)NNC1CC(Oc2ncc(Cl)cn2)C1: CC(O)=NNC1CC(Oc2ncc(Cl)cn2)C1 | 7.0 | 7.6 | <1